Molecules relaxed and distorted, calculated positions (Å). Atoms in the order of the SMILES, hydrogens last

CO/C(C)=N/CCN

Relaxed:
C1: at (-0.74, -0.66, -2.58)
O2: at (-0.38, -1.67, -1.63)
C3: at (0.05, -1.21, -0.44)
C4: at (0.39, -2.33, 0.49)
N5: at (0.14, 0.04, -0.21)
C6: at (0.62, 0.45, 1.10)
C7: at (0.50, 1.96, 1.22)
N8: at (-0.91, 2.33, 1.13)
H9: at (-1.06, -1.20, -3.46)
H10: at (0.11, -0.02, -2.80)
H11: at (-1.55, -0.05, -2.19)
H12: at (1.39, -2.21, 0.89)
H13: at (-0.30, -2.33, 1.34)
H14: at (0.31, -3.28, -0.02)
H15: at (1.66, 0.16, 1.23)
H16: at (0.03, -0.01, 1.90)
H17: at (1.13, 2.41, 0.44)
H18: at (0.89, 2.27, 2.19)
H19: at (-1.26, 2.02, 0.24)
H20: at (-1.01, 3.34, 1.15)

0.74 eV higher:
C1: at (-0.76, -0.67, -2.59)
O2: at (-0.28, -1.70, -1.65)
C3: at (0.11, -1.21, -0.42)
C4: at (0.39, -2.35, 0.52)
N5: at (0.14, 0.06, -0.27)
C6: at (0.65, 0.43, 1.09)
C7: at (0.51, 1.96, 1.19)
N8: at (-0.93, 2.39, 1.11)
H9: at (-1.12, -1.20, -3.49)
H10: at (0.11, 0.00, -2.81)
H11: at (-1.54, -0.03, -2.16)
H12: at (1.30, -2.16, 0.87)
H13: at (-0.33, -2.34, 1.36)
H14: at (0.35, -3.35, 0.03)
H15: at (1.68, 0.20, 1.13)
H16: at (0.01, -0.02, 1.89)
H17: at (1.17, 2.42, 0.44)
H18: at (0.89, 2.28, 2.21)
H19: at (-1.24, 1.99, 0.25)
H20: at (-0.95, 3.35, 1.19)

N[C@@H]1CC[C@H](c2ccc(Cl)cc2)C1

Relaxed:
N1: at (0.63, -1.87, 1.93)
C2: at (0.05, -0.63, 2.46)
C3: at (-1.46, -0.66, 2.24)
C4: at (-1.60, -0.38, 0.75)
C5: at (-0.55, 0.72, 0.47)
C6: at (0.01, 0.67, -0.92)
C7: at (-0.18, 1.72, -1.82)
C8: at (0.33, 1.67, -3.11)
C9: at (1.04, 0.55, -3.51)
Cl10: at (1.69, 0.48, -5.12)
C11: at (1.25, -0.51, -2.64)
C12: at (0.73, -0.45, -1.36)
C13: at (0.51, 0.55, 1.60)
H14: at (1.63, -1.85, 2.04)
H15: at (0.29, -2.67, 2.46)
H16: at (0.29, -0.47, 3.51)
H17: at (-1.92, -1.60, 2.55)
H18: at (-1.93, 0.14, 2.82)
H19: at (-2.61, -0.06, 0.46)
H20: at (-1.36, -1.27, 0.18)
H21: at (-1.03, 1.69, 0.60)
H22: at (-0.74, 2.59, -1.50)
H23: at (0.18, 2.49, -3.80)
H24: at (1.80, -1.38, -2.98)
H25: at (0.88, -1.28, -0.67)
H26: at (1.50, 0.37, 1.19)
H27: at (0.56, 1.45, 2.20)

0.73 eV higher:
N1: at (0.59, -1.87, 1.92)
C2: at (0.06, -0.61, 2.50)
C3: at (-1.46, -0.68, 2.24)
C4: at (-1.65, -0.38, 0.79)
C5: at (-0.61, 0.71, 0.48)
C6: at (0.03, 0.72, -0.92)
C7: at (-0.19, 1.70, -1.82)
C8: at (0.37, 1.71, -3.11)
C9: at (1.02, 0.55, -3.50)
Cl10: at (1.73, 0.50, -5.12)
C11: at (1.27, -0.50, -2.64)
C12: at (0.75, -0.47, -1.37)
C13: at (0.52, 0.51, 1.61)
H14: at (1.69, -1.86, 2.04)
H15: at (0.27, -2.67, 2.47)
H16: at (0.29, -0.44, 3.51)
H17: at (-1.92, -1.60, 2.56)
H18: at (-1.98, 0.13, 2.85)
H19: at (-2.62, -0.07, 0.43)
H20: at (-1.36, -1.27, 0.17)
H21: at (-1.09, 1.67, 0.58)
H22: at (-0.74, 2.58, -1.52)
H23: at (0.17, 2.48, -3.80)
H24: at (1.79, -1.38, -2.96)
H25: at (0.90, -1.25, -0.69)
H26: at (1.49, 0.39, 1.21)
H27: at (0.54, 1.43, 2.20)